## Bond strengths (computed, isolated molecules, 298.15 K, ±0.018 eV)

### C1CC1N1CC1

bond	radicals formed	bond dissociation enthalpy (eV)
C-H	[CH]1CC1N1CC1 + hydrogen atom, [H]	4.726
C-H	[CH]1CN1C1CC1 + hydrogen atom, [H]	4.541
C-H	C1C[C]1N1CC1 + hydrogen atom, [H]	4.429
C-N	[CH]1CC1 + C1C[N]1	3.823

### C1OC1N1CC1

bond	radicals formed	bond dissociation enthalpy (eV)
C-H	[CH]1CN1C1CO1 + hydrogen atom, [H]	4.561
C-H	[CH]1OC1N1CC1 + hydrogen atom, [H]	4.494
C-H	C1O[C]1N1CC1 + hydrogen atom, [H]	4.344
C-N	[CH]1CO1 + C1C[N]1	3.772

### C=C(C)C1CN1C=O

bond	radicals formed	bond dissociation enthalpy (eV)
C-H	[CH]=C(C)C1CN1C=O + hydrogen atom, [H]	4.895
C-H	C=C(C)C1[CH]N1C=O + hydrogen atom, [H]	4.690
C-C	C=[C]C + O=CN1[CH]C1	4.612
C-C	C=[C]C1CN1C=O + methyl radical, [CH3]	4.371
C-H	C=C(C)[C]1CN1C=O + hydrogen atom, [H]	4.167
C-H	C=C(C)C1CN1[C]=O + hydrogen atom, [H]	4.091
C-H	[CH2]C(=C)C1CN1C=O + hydrogen atom, [H]	3.836
C-N	C=C(C)C1C[N]1 + formyl radical, [CH]=O	3.683